## Conformers (calculated, isolated molecules, atoms numbered as in the SMILES, hydrogens last, ±0.1 kcal/mol)

### C1CS[C@H]2C[C@H]3NCCC[C@H]3NCC[C@H]2C1

conformer: shape | energy above the lowest (kcal/mol)
- 1: C5 on C4 axial; C14 on C15 equatorial; C5 on C6 equatorial; N12 on C11 axial | 0.00
- 2: differs in other angles | 2.78
- 3: differs in other angles | 3.91
- 4: differs in other angles | 4.03

### C1CS[C@H]2C[C@H]3NCCC[C@@H]3NCC[C@@H]2C1

- 1: C5 on C4 equatorial; C14 on C15 equatorial; C5 on C6 equatorial; N12 on C11 equatorial | 0.00
- 2: differs in other angles | 2.10
- 3: differs in other angles | 5.79
- 4: differs in other angles | 6.39

### CP(C)COCOCOC(F)(F)F

- 1: C1-P2-C4-O5 50°; P2-C4-O5-C6 177°; C4-O5-C6-O7 -69°; O5-C6-O7-C8 -64°; C6-O7-C8-O9 -69° | 0.00
- 2: C1-P2-C4-O5 -50°; P2-C4-O5-C6 -176°; C4-O5-C6-O7 69°; O5-C6-O7-C8 61°; C6-O7-C8-O9 73° | 0.52
- 3: C1-P2-C4-O5 53°; P2-C4-O5-C6 179°; C4-O5-C6-O7 68°; O5-C6-O7-C8 60°; C6-O7-C8-O9 -91° | 1.41
- 4: C1-P2-C4-O5 -52°; P2-C4-O5-C6 179°; C4-O5-C6-O7 175°; O5-C6-O7-C8 -68°; C6-O7-C8-O9 -71° | 2.58
- 5: C1-P2-C4-O5 -51°; P2-C4-O5-C6 -174°; C4-O5-C6-O7 -71°; O5-C6-O7-C8 178°; C6-O7-C8-O9 -69° | 2.59

### C[Si](C)(C)CC(O)(O)C(=O)O

- 1: C1-Si2-C5-C6 -43°; Si2-C5-C6-O7 -176°; C5-C6-O7-H23 56°; C5-C6-O8-H24 161°; C5-C6-C9-O10 -140° | 0.00
- 2: C1-Si2-C5-C6 64°; Si2-C5-C6-O7 57°; C5-C6-O7-H23 134°; C5-C6-O8-H24 161°; C5-C6-C9-O10 -133°; hydrogen bond O7-H···O10 2.00 Å | 0.72
- 3: C1-Si2-C5-C6 -82°; Si2-C5-C6-O7 54°; C5-C6-O7-H23 -158°; C5-C6-O8-H24 -104°; C5-C6-C9-O10 95°; hydrogen bond O8-H···O10 2.08 Å; hydrogen bond O11-H···O7 2.10 Å | 0.77
- 4: C1-Si2-C5-C6 -79°; Si2-C5-C6-O7 173°; C5-C6-O7-H23 153°; C5-C6-O8-H24 104°; C5-C6-C9-O10 -95°; hydrogen bond O8-H···O10 2.11 Å; hydrogen bond O11-H···O7 2.08 Å | 0.83
- 5: C1-Si2-C5-C6 -179°; Si2-C5-C6-O7 -63°; C5-C6-O7-H23 157°; C5-C6-O8-H24 102°; C5-C6-C9-O10 -93°; hydrogen bond O8-H···O10 2.09 Å; hydrogen bond O11-H···O7 2.08 Å | 0.92

### COC[C@H](O)C(C)=O

- 1: C1-O2-C3-C4 178°; O2-C3-C4-O5 -164°; C3-C4-O5-H15 -125°; C3-C4-C6-C7 -58°; hydrogen bond O5-H···O8 1.95 Å | 0.00
- 2: C1-O2-C3-C4 -77°; O2-C3-C4-O5 81°; C3-C4-O5-H15 -128°; C3-C4-C6-C7 -54°; hydrogen bond O5-H···O8 1.98 Å | 0.13
- 3: C1-O2-C3-C4 -178°; O2-C3-C4-O5 56°; C3-C4-O5-H15 -39°; C3-C4-C6-C7 117°; hydrogen bond O5-H···O2 2.19 Å | 0.69
- 4: C1-O2-C3-C4 85°; O2-C3-C4-O5 -167°; C3-C4-O5-H15 -120°; C3-C4-C6-C7 -64°; hydrogen bond O5-H···O8 1.96 Å | 0.97

### COC(CO)(Cc1cccs1)OC

- 1: C1-O2-C3-C4 177°; O2-C3-C4-O5 -62°; C3-C4-O5-H19 57°; O2-C3-C6-C7 169°; C3-C6-C7-C8 -108° | 0.00
- 2: C1-O2-C3-C4 -53°; O2-C3-C4-O5 -37°; C3-C4-O5-H19 -53°; O2-C3-C6-C7 73°; C3-C6-C7-C8 -70° | 0.70
- 3: C1-O2-C3-C4 176°; O2-C3-C4-O5 -44°; C3-C4-O5-H19 48°; O2-C3-C6-C7 -58°; C3-C6-C7-C8 -126°; hydrogen bond O5-H···O2 2.15 Å | 0.73
- 4: C1-O2-C3-C4 -57°; O2-C3-C4-O5 79°; C3-C4-O5-H19 44°; O2-C3-C6-C7 -52°; C3-C6-C7-C8 -128°; hydrogen bond O5-H···O12 2.10 Å | 1.98
- 5: C1-O2-C3-C4 172°; O2-C3-C4-O5 58°; C3-C4-O5-H19 -53°; O2-C3-C6-C7 63°; C3-C6-C7-C8 61° | 2.29